Electron affinities of radicals, calculated (gas phase, 298.15 K, ±0.6 kcal/mol)

| radical | anion | electron affinity (kcal/mol) |
| --- | --- | --- |
| [NH]CCC1CCCC1 | [NH-]CCC1CCCC1 | 18.0 |
| [NH]C(=O)c1cccc2c1SC(S)C(CCN)C2 | [NH-]C(=O)c1cccc2c1SC(S)C(CCN)C2 | 74.8 |
| NCCC1Cc2cccc(C(N)=O)c2SC1[S] | NCCC1Cc2cccc(C(N)=O)c2SC1[S-] | 64.9 |
| NCC[CH]S(=O)(=O)c1ncc2ccccc2n1 | NCC[CH-]S(=O)(=O)c1ncc2ccccc2n1 | 53.6 |